**Bond strengths (computed, isolated molecules, 298.15 K, machine-learned potential, ±1.8 kJ/mol)**

O=C1CCC1CO:

| bond | radicals formed | bond dissociation enthalpy (kJ/mol) |
| --- | --- | --- |
| C-C | O=C1[CH]CC1 + [CH2]O | 340.9 |
| C-H | O=C1CC[C]1CO + [H] (hydrogen atom) | 390.1 |
| C-O | [CH2]C1CCC1=O + [OH] (hydroxyl radical) | 394.8 |
| C-H | O=C1CCC1[CH]O + [H] (hydrogen atom) | 396.0 |
| C-H | O=C1[CH]CC1CO + [H] (hydrogen atom) | 396.4 |
| C-H | O=C1C[CH]C1CO + [H] (hydrogen atom) | 424.9 |
| O-H | [O]CC1CCC1=O + [H] (hydrogen atom) | 445.1 |

O=C1CCC1Cl:

| bond | radicals formed | bond dissociation enthalpy (kJ/mol) |
| --- | --- | --- |
| C-Cl | O=C1[CH]CC1 + [Cl] (chlorine atom) | 318.2 |
| C-H | O=C1CC[C]1Cl + [H] (hydrogen atom) | 366.1 |
| C-H | O=C1[CH]CC1Cl + [H] (hydrogen atom) | 392.5 |
| C-H | O=C1C[CH]C1Cl + [H] (hydrogen atom) | 422.1 |